# Computed torsional energies (isolated molecules, the rest relaxed at each angle, atoms numbered as in the SMILES, hydrogens last, machine-learned potential, ±0.1 kcal/mol)

## NC(=O)C1=NCCO1

N1-C2-C4-N5 angle (degrees): energy (kcal/mol)
-120: 5.1
-60: 3.2
0: 0.0
60: 3.2
120: 5.1
180: 2.7

## C[S@@](=O)c1c[nH]c2ccccc12

C1-S2-C4-C5 angle (degrees): energy (kcal/mol)
-120: 0.0
-60: 2.3
0: 2.6
60: 3.0
120: 0.6
180: 4.6

## CC(=O)[C@@H]1CCCC1=O

C1-C2-C4-C5 angle (degrees): energy (kcal/mol)
-120: 2.6
-60: 4.2
0: 6.4
60: 4.1
120: 3.5
180: 0.4